**Geometry and vibrations of C=C[C@@H](OC(=O)COc1ccccc1)C(F)(F)F, C12H11F3O3, computed (gas phase, Å, at the energy minimum)**

Frequencies (harmonic, cm-1): 15, 24, 47, 52, 61, 80, 85, 119, 195, 205, 259, 276, 284, 308, 360, 367, 419, 425, 514, 521, 528, 560, 575, 586, 597, 623, 628, 700, 706, 737, 763, 801, 831, 880, 901, 934, 966, 978, 998, 1000, 1016, 1017, 1038, 1044, 1052, 1108, 1121, 1156, 1171, 1185, 1199, 1215, 1248, 1295, 1306, 1321, 1328, 1340, 1361, 1368, 1391, 1403, 1455, 1483, 1494, 1534, 1641, 1653, 1700, 1813, 3060, 3087, 3121, 3164, 3186, 3188, 3193, 3205, 3209, 3215, 3261
Zero-point energy: 134.7 kcal/mol
Entropy at 298.15 K (vibrations below 60 cm^-1 counted as 60): 547.9 J/(mol K)
Rotational constants (GHz): 0.585, 0.331, 0.289

29
C=C[C@@H](OC(=O)COc1ccccc1)C(F)(F)F C12H11F3O3
H -0.98 -3.00 -0.25
C -0.53 -2.28 0.43
H 2.00 3.89 1.15
H -1.70 -2.06 3.69
C 2.05 1.70 -1.42
H -1.76 -0.77 2.36
F 1.26 -2.08 -1.10
C -1.60 -0.81 -1.06
O -1.86 -1.69 -1.83
C 0.98 -2.34 0.18
F 1.65 -1.48 0.93
F 1.43 -3.57 0.45
C -1.48 -1.76 2.68
H 0.37 0.58 -2.14
C -0.16 1.86 -0.48
H -3.09 0.67 -1.18
C 0.31 2.79 0.44
O -0.95 -0.97 0.11
C -2.01 0.63 -1.29
C 0.71 1.31 -1.42
O -1.49 1.56 -0.38
H -0.38 3.20 1.16
H -0.57 -3.59 2.18
H -1.77 0.88 -2.33
C -0.86 -2.60 1.86
C 1.64 3.17 0.43
H 3.56 2.91 -0.51
H 2.72 1.26 -2.15
C 2.52 2.62 -0.50